Computed acidities of CC(=O)C(C)CO (isolated molecules, 298.15 K, ±0.019 eV)

ion formed: atom, deprotonation enthalpy (eV)
[CH2-]C(=O)C(C)CO: C, 15.450
CC(=O)[C-](C)CO: C, 15.617
CC(=O)C(C)C[O-]: O, 15.858